A distorted molecule: computed positions (Å), displacements from the relaxed shape (Å), forces (kcal/mol/Å, ±0.2) and work on the way back, half of force times distance (kcal/mol); atoms in the order of the SMILES, hydrogens last

C=C(C)/C=C\c1cccc(CC)c1

| atom | x (Å) | y (Å) | z (Å) | dx (Å) | dy (Å) | dz (Å) | Fx (kcal/mol/Å) | Fy (kcal/mol/Å) | Fz (kcal/mol/Å) | work (kcal/mol) |
| --- | --- | --- | --- | --- | --- | --- | --- | --- | --- | --- |
| C1 | -1.860 | -0.796 | -3.500 | 0.000 | 0.000 | 0.000 | 0.2 | 0.1 | -0.1 | 0.0 |
| C2 | -1.288 | -0.918 | -2.291 | 0.000 | 0.000 | 0.000 | 0.0 | 0.4 | -0.2 | 0.0 |
| C3 | 0.166 | -0.589 | -2.103 | 0.000 | 0.000 | 0.000 | 0.4 | 0.2 | 1.1 | 0.0 |
| C4 | -2.106 | -1.446 | -1.195 | 0.000 | 0.000 | 0.000 | -0.5 | -0.3 | -0.2 | 0.0 |
| C5 | -1.833 | -1.558 | 0.116 | 0.000 | 0.000 | 0.000 | 0.3 | 1.8 | 0.2 | 0.0 |
| C6 | -0.665 | -1.041 | 0.859 | 0.000 | 0.000 | 0.000 | 15.8 | -34.1 | 14.0 | 0.0 |
| C7 | 0.178 | -1.916 | 1.550 | 0.000 | 0.000 | 0.000 | -27.4 | 4.5 | -19.7 | 0.0 |
| C8 | 1.260 | -1.424 | 2.268 | 0.000 | 0.000 | 0.000 | 15.1 | 37.9 | 7.8 | 0.0 |
| C9 | 1.501 | -0.054 | 2.321 | 0.000 | 0.000 | 0.000 | -51.8 | 29.2 | -40.5 | 0.0 |
| C10 | 0.490 | 1.018 | 1.532 | -0.168 | 0.179 | -0.131 | 168.5 | -172.1 | 135.8 | 38.5 |
| C11 | 0.924 | 2.320 | 1.685 | 0.000 | 0.000 | 0.000 | -12.7 | 96.2 | -17.5 | 0.0 |
| C12 | 1.622 | 2.792 | 0.411 | 0.000 | 0.000 | 0.000 | 4.0 | 9.7 | -2.4 | 0.0 |
| C13 | -0.421 | 0.329 | 0.941 | 0.000 | 0.000 | 0.000 | -92.3 | 22.5 | -66.5 | 0.0 |
| H14 | -1.298 | -0.444 | -4.353 | 0.000 | 0.000 | 0.000 | 0.0 | 0.0 | 0.0 | 0.0 |
| H15 | -2.901 | -1.046 | -3.655 | 0.000 | 0.000 | 0.000 | -0.2 | -0.1 | 0.0 | 0.0 |
| H16 | 0.644 | -0.454 | -3.072 | 0.000 | 0.000 | 0.000 | -0.1 | 0.0 | 0.0 | 0.0 |
| H17 | 0.682 | -1.383 | -1.563 | 0.000 | 0.000 | 0.000 | -0.3 | 0.0 | -0.2 | 0.0 |
| H18 | 0.303 | 0.322 | -1.523 | 0.000 | 0.000 | 0.000 | -0.2 | -0.2 | -0.2 | 0.0 |
| H19 | -3.062 | -1.844 | -1.519 | 0.000 | 0.000 | 0.000 | 0.3 | -0.2 | 0.2 | 0.0 |
| H20 | -2.569 | -2.078 | 0.721 | 0.000 | 0.000 | 0.000 | 0.2 | 0.1 | -0.2 | 0.0 |
| H21 | -0.012 | -2.980 | 1.512 | 0.000 | 0.000 | 0.000 | -0.4 | 0.1 | -0.4 | 0.0 |
| H22 | 1.914 | -2.107 | 2.791 | 0.000 | 0.000 | 0.000 | 1.2 | 0.2 | 1.0 | 0.0 |
| H23 | 2.342 | 0.325 | 2.887 | 0.000 | 0.000 | 0.000 | -1.1 | 4.2 | -0.7 | 0.0 |
| H24 | -0.019 | 2.856 | 1.804 | 0.000 | 0.000 | 0.000 | 2.2 | 21.9 | 0.5 | 0.0 |
| H25 | 1.539 | 2.562 | 2.553 | 0.000 | 0.000 | 0.000 | -3.1 | -12.4 | -0.2 | 0.0 |
| H26 | 2.571 | 2.273 | 0.279 | 0.000 | 0.000 | 0.000 | -0.7 | -0.9 | 0.6 | 0.0 |
| H27 | 1.818 | 3.864 | 0.446 | 0.000 | 0.000 | 0.000 | 0.9 | -0.4 | -0.5 | 0.0 |
| H28 | 1.006 | 2.588 | -0.464 | 0.000 | 0.000 | 0.000 | 0.0 | 0.3 | 0.5 | 0.0 |
| H29 | -1.093 | 1.011 | 0.432 | 0.000 | 0.000 | 0.000 | -18.3 | -8.5 | -12.2 | 0.0 |

Sum of the work: 38.5 kcal/mol. Energy above the relaxed shape: 44.1 kcal/mol